## Computed bond strengths (isolated molecules, 298.15 K, from a machine-learned potential, ±0.5 kcal/mol)

### C=CCC(N)CBr

bond  radicals formed                       bond dissociation enthalpy (kcal/mol)
C-C   allyl radical, [CH2]C=C + N[CH]CBr    63.6
C-Br  [CH2]C(N)CC=C + bromine atom, [Br]    73.4
C-C   C=CC[CH]N + [CH2]Br                   83.9
C-N   C=CC[CH]CBr + amino radical, [NH2]    84.5
C-H   C=CC[C](N)CBr + hydrogen atom, [H]    85.0
C-H   C=C[CH]C(N)CBr + hydrogen atom, [H]   86.3
C-H   C=CCC(N)[CH]Br + hydrogen atom, [H]   99.6
N-H   C=CCC([NH])CBr + hydrogen atom, [H]   101.6
C-C   vinyl radical, [CH]=C + [CH2]C(N)CBr  101.8
C-H   C=[C]CC(N)CBr + hydrogen atom, [H]    108.0
C-H   [CH]=CCC(N)CBr + hydrogen atom, [H]   111.6

### C=CCC(N)CC(=O)O

bond  radicals formed                           bond dissociation enthalpy (kcal/mol)
C-C   allyl radical, [CH2]C=C + N[CH]CC(=O)O    69.3
C-C   C=CC[CH]N + [CH2]C(=O)O                   80.8
C-H   C=C[CH]C(N)CC(=O)O + hydrogen atom, [H]   87.7
C-N   C=CC[CH]CC(=O)O + amino radical, [NH2]    88.9
C-H   C=CC[C](N)CC(=O)O + hydrogen atom, [H]    92.1
C-C   [CH2]C(N)CC=C + O=[C]O                    95.9
C-H   C=CCC(N)[CH]C(=O)O + hydrogen atom, [H]   96.2
C-C   vinyl radical, [CH]=C + [CH2]C(N)CC(=O)O  102.0
N-H   C=CCC([NH])CC(=O)O + hydrogen atom, [H]   102.2
C-H   C=[C]CC(N)CC(=O)O + hydrogen atom, [H]    108.1
O-H   C=CCC(N)CC([O])=O + hydrogen atom, [H]    110.4
C-O   C=CCC(N)C[C]=O + hydroxyl radical, [OH]   111.1
C-H   [CH]=CCC(N)CC(=O)O + hydrogen atom, [H]   111.5

### C=CCC(N)CC(=O)OC

bond  radicals formed                            bond dissociation enthalpy (kcal/mol)
C-C   allyl radical, [CH2]C=C + COC(=O)C[CH]N    68.6
C-C   C=CC[CH]N + [CH2]C(=O)OC                   80.1
C-H   C=C[CH]C(N)CC(=O)OC + hydrogen atom, [H]   86.3
C-O   C=CCC(N)CC([O])=O + methyl radical, [CH3]  87.7
C-N   C=CC[CH]CC(=O)OC + amino radical, [NH2]    88.1
C-H   C=CC[C](N)CC(=O)OC + hydrogen atom, [H]    90.7
C-C   [CH2]C(N)CC=C + CO[C]=O                    96.1
C-H   C=CCC(N)[CH]C(=O)OC + hydrogen atom, [H]   96.3
C-H   [CH2]OC(=O)CC(N)CC=C + hydrogen atom, [H]  99.4
C-C   vinyl radical, [CH]=C + [CH2]C(N)CC(=O)OC  101.3
C-O   C=CCC(N)C[C]=O + methoxy radical, C[O]     101.4
N-H   C=CCC([NH])CC(=O)OC + hydrogen atom, [H]   101.4
C-H   C=[C]CC(N)CC(=O)OC + hydrogen atom, [H]    108.0
C-H   [CH]=CCC(N)CC(=O)OC + hydrogen atom, [H]   110.8

### C=CCC(N)CC1CC1

bond  radicals formed                          bond dissociation enthalpy (kcal/mol)
C-C   allyl radical, [CH2]C=C + N[CH]CC1CC1    68.3
C-C   C=CC[CH]N + [CH2]C1CC1                   79.5
C-H   C=C[CH]C(N)CC1CC1 + hydrogen atom, [H]   86.5
C-N   C=CC[CH]CC1CC1 + amino radical, [NH2]    87.1
C-H   C=CC[C](N)CC1CC1 + hydrogen atom, [H]    91.1
C-H   C=CCC(N)[CH]C1CC1 + hydrogen atom, [H]   97.7
C-C   [CH2]C(N)CC=C + [CH]1CC1                 99.5
N-H   C=CCC([NH])CC1CC1 + hydrogen atom, [H]   100.6
C-C   vinyl radical, [CH]=C + [CH2]C(N)CC1CC1  101.3
C-H   C=CCC(N)C[C]1CC1 + hydrogen atom, [H]    106.0
C-H   C=[C]CC(N)CC1CC1 + hydrogen atom, [H]    107.6
C-H   C=CCC(N)CC1[CH]C1 + hydrogen atom, [H]   107.9
C-H   [CH]=CCC(N)CC1CC1 + hydrogen atom, [H]   111.0

### C=CCC(N)CCC

bond  radicals formed                         bond dissociation enthalpy (kcal/mol)
C-C   allyl radical, [CH2]C=C + CCC[CH]N      69.2
C-C   C=CC[CH]N + [CH2]CC                     82.3
C-N   C=CC[CH]CCC + amino radical, [NH2]      87.2
C-H   C=C[CH]C(N)CCC + hydrogen atom, [H]     87.4
C-C   [CH2]CC(N)CC=C + methyl radical, [CH3]  89.1
C-C   [CH2]C(N)CC=C + ethyl radical, [CH2]C   89.9
C-H   C=CC[C](N)CCC + hydrogen atom, [H]      91.2
C-H   C=CCC(N)C[CH]C + hydrogen atom, [H]     98.4
C-H   C=CCC(N)[CH]CC + hydrogen atom, [H]     100.0
N-H   C=CCC([NH])CCC + hydrogen atom, [H]     100.5
C-H   [CH2]CCC(N)CC=C + hydrogen atom, [H]    101.8
C-C   vinyl radical, [CH]=C + [CH2]C(N)CCC    101.8
C-H   C=[C]CC(N)CCC + hydrogen atom, [H]      107.6
C-H   [CH]=CCC(N)CCC + hydrogen atom, [H]     111.4

### C=CCC(N)CF

bond  radicals formed                      bond dissociation enthalpy (kcal/mol)
C-C   allyl radical, [CH2]C=C + N[CH]CF    67.3
C-C   C=CC[CH]N + [CH2]F                   85.0
C-H   C=C[CH]C(N)CF + hydrogen atom, [H]   87.8
C-N   C=CC[CH]CF + amino radical, [NH2]    87.9
C-H   C=CC[C](N)CF + hydrogen atom, [H]    90.5
C-H   C=CCC(N)[CH]F + hydrogen atom, [H]   100.0
C-C   vinyl radical, [CH]=C + [CH2]C(N)CF  100.7
N-H   C=CCC([NH])CF + hydrogen atom, [H]   101.4
C-H   C=[C]CC(N)CF + hydrogen atom, [H]    107.7
C-H   [CH]=CCC(N)CF + hydrogen atom, [H]   111.5
C-F   [CH2]C(N)CC=C + fluorine atom, [F]   114.3

### C=CCC(N)COC(C)=O

bond  radicals formed                            bond dissociation enthalpy (kcal/mol)
C-C   allyl radical, [CH2]C=C + CC(=O)OC[CH]N    66.4
C-C   C=CC[CH]N + [CH2]OC(C)=O                   83.0
C-H   C=C[CH]C(N)COC(C)=O + hydrogen atom, [H]   87.2
C-N   C=CC[CH]COC(C)=O + amino radical, [NH2]    88.0
C-H   C=CC[C](N)COC(C)=O + hydrogen atom, [H]    90.2
C-O   [CH2]C(N)CC=C + CC([O])=O                  90.8
C-C   C=CCC(N)CO[C]=O + methyl radical, [CH3]    94.1
C-O   C=CCC(N)C[O] + acetyl radical, C[C]=O      99.4
C-H   C=CCC(N)[CH]OC(C)=O + hydrogen atom, [H]   99.6
C-H   [CH2]C(=O)OCC(N)CC=C + hydrogen atom, [H]  99.7
C-C   vinyl radical, [CH]=C + [CH2]C(N)COC(C)=O  101.6
N-H   C=CCC([NH])COC(C)=O + hydrogen atom, [H]   101.8
C-H   C=[C]CC(N)COC(C)=O + hydrogen atom, [H]    108.0
C-H   [CH]=CCC(N)COC(C)=O + hydrogen atom, [H]   111.4

### C=CCC(N)CS

bond  radicals formed                         bond dissociation enthalpy (kcal/mol)
C-C   allyl radical, [CH2]C=C + N[CH]CS       67.9
C-S   [CH2]C(N)CC=C + sulfanyl radical, [SH]  77.2
C-C   C=CC[CH]N + [CH2]S                      77.7
C-N   C=CC[CH]CS + amino radical, [NH2]       86.7
S-H   C=CCC(N)C[S] + hydrogen atom, [H]       87.0
C-H   C=C[CH]C(N)CS + hydrogen atom, [H]      87.2
C-H   C=CC[C](N)CS + hydrogen atom, [H]       90.3
C-H   C=CCC(N)[CH]S + hydrogen atom, [H]      94.2
N-H   C=CCC([NH])CS + hydrogen atom, [H]      101.5
C-C   vinyl radical, [CH]=C + [CH2]C(N)CS     101.6
C-H   C=[C]CC(N)CS + hydrogen atom, [H]       108.3
C-H   [CH]=CCC(N)CS + hydrogen atom, [H]      112.3